Computed enthalpies of isomers (isolated molecules, 298.15 K):

C14H20N6O2S (±4 kJ/mol)

isomer: enthalpy above the lowest of these (kJ/mol)
- CCC(C)(C)[C@@]1([C@@H](C)c2nnns2)C[C@@H](O)Oc2cnnnc21: 317
- OCC[C@@]1(Nc2ccc3nsnc3c2)CCNCN[C@@H]1/C=N/O: 251
- CN(C)[C@@H]1C[C@H](CN)[C@@H](C(=O)c2scnc2Oc2cnn[nH]2)C1: 202
- NS(=O)(=O)C1(CNCc2nnc3cnccc3n2)CCCCC1: 108
- NC(=O)[C@@H]1CC[C@@H]2CCSC[C@]2(C(=O)Nc2cnncn2)NC1: 8
- CS[C@@H]1C[C@@H](C(=O)Nc2ccn[nH]2)C[C@H]([C@H](O)c2ncn[nH]2)C1: 0

C12H16N6O (±1.2 kJ/mol)

- O=C(C/C=N/c1nnnc2c1CCN2)NC1CCC1: 10
- O=C(C/C=N\c1nnnc2c1CCN2)NC1CCC1: 0

C10H13OP (±0.9 kJ/mol)

- C=C/C=C(/C#CC)C(=O)P(C)C: 11
- C=C/C=C(\C#CC)C(=O)P(C)C: 0

C9H14O3S (±1 kJ/mol)

- CS[C@@H]1C[C@H](OC(C)=O)CCC1=O: 9
- CS[C@@H]1C[C@@H](OC(C)=O)CCC1=O: 0

C4H4BrFO2 (±0.8 kJ/mol)

- O=C1O[C@@H](Br)C[C@H]1F: 6
- O=C1O[C@@H](Br)C[C@@H]1F: 0

C17H18O (±1.2 kJ/mol)

- COc1ccc([C@@H]2CC[C@@H]2c2ccccc2)cc1: 7
- COc1ccc([C@@H]2CC[C@H]2c2ccccc2)cc1: 0

C10H12ClN (±0.9 kJ/mol)

- NCc1cccc(/C=C\CCl)c1: 5
- NCc1cccc(/C=C/CCl)c1: 0

C16H23NO3 (±1.3 kJ/mol)

- CC(=O)[C@@H]1CCCN([C@@H](O)c2ccccc2CCO)C1: 3
- CC(=O)[C@@H]1CCCN([C@H](O)c2ccccc2CCO)C1: 0